Geometry and vibrations, computed (isolated molecules, Å, at the energy minimum)

C[C@@]1(O)[C@@H](C(=O)N[C@@H]2CCSCN2)C[C@]1(N)Cl, C10H18ClN3O2S

Vibrational wavenumbers, cm⁻¹: 29, 37, 54, 86, 115, 125, 138, 188, 198, 226, 237, 253, 280, 293, 310, 332, 342, 351, 368, 392, 399, 436, 446, 471, 498, 523, 529, 579, 663, 676, 691, 716, 722, 762, 807, 842, 844, 874, 889, 909, 920, 958, 961, 979, 1018, 1030, 1047, 1074, 1098, 1115, 1124, 1142, 1148, 1164, 1191, 1230, 1237, 1239, 1268, 1285, 1297, 1300, 1321, 1330, 1331, 1340, 1344, 1362, 1375, 1406, 1414, 1472, 1475, 1477, 1481, 1495, 1499, 1504, 1567, 1662, 1730, 3012, 3036, 3041, 3047, 3060, 3091, 3105, 3115, 3116, 3128, 3138, 3140, 3165, 3458, 3477, 3504, 3590, 3780
Zero-point energy: 7.938 eV
Entropy at 298.15 K (vibrations below 60 cm^-1 counted as 60): 555.7 J/(mol K)
Rotational constants (GHz): 0.905, 0.173, 0.161

35
C[C@@]1(O)[C@@H](C(=O)N[C@@H]2CCSCN2)C[C@]1(N)Cl C10H18ClN3O2S
C -1.1922 2.4613 -0.8484
C 0.1484 2.7771 -0.2314
O 0.2109 4.1146 0.2006
C 0.6846 1.9251 0.9633
C -0.0166 0.6071 1.2203
O -0.7813 0.4909 2.1664
N 0.2378 -0.4118 0.3582
C -0.5690 -1.6156 0.4125
C -0.1593 -2.5099 1.5771
C -1.0450 -3.7455 1.6592
S -0.9650 -4.7515 0.1554
C -1.3240 -3.4007 -1.0128
N -0.4514 -2.2536 -0.8928
C 2.0909 1.9411 0.3016
C 1.4389 2.3712 -1.0174
N 1.2281 1.2641 -1.8870
Cl 2.2441 3.7577 -1.8845
H -1.9714 2.7007 -0.1271
H -1.2819 1.4124 -1.1247
H -1.3483 3.0779 -1.7356
H 0.4168 4.6665 -0.5614
H 0.6170 2.4901 1.8870
H 0.5907 -0.1487 -0.5567
H -1.6202 -1.3369 0.5460
H -0.2463 -1.9338 2.4985
H 0.8851 -2.8018 1.4451
H -0.7334 -4.3958 2.4739
H -2.0828 -3.4598 1.8404
H -1.2342 -3.8308 -2.0072
H -2.3525 -3.0699 -0.8686
H 0.5069 -2.5700 -1.0102
H 2.6409 1.0037 0.2621
H 2.7074 2.7274 0.7242
H 0.6183 1.5058 -2.6573
H 2.1080 0.9413 -2.2687

C[C@@]1(O)[C@@H](C(=O)N[C@H]2CCSCN2)C[C@]1(N)Cl, C10H18ClN3O2S

Vibrational wavenumbers, cm⁻¹: 21, 35, 44, 75, 95, 132, 151, 186, 205, 234, 245, 255, 267, 284, 297, 314, 338, 358, 381, 410, 416, 434, 446, 451, 495, 529, 556, 577, 624, 641, 676, 684, 714, 761, 785, 808, 839, 862, 887, 895, 912, 957, 978, 1000, 1011, 1024, 1052, 1074, 1107, 1115, 1132, 1141, 1153, 1164, 1177, 1185, 1226, 1228, 1233, 1273, 1294, 1297, 1302, 1323, 1331, 1342, 1358, 1380, 1399, 1405, 1428, 1472, 1478, 1482, 1486, 1492, 1501, 1504, 1532, 1648, 1738, 3010, 3043, 3047, 3048, 3061, 3082, 3091, 3109, 3117, 3127, 3131, 3138, 3162, 3478, 3509, 3580, 3606, 3766
Zero-point energy: 7.925 eV
Entropy at 298.15 K (vibrations below 60 cm^-1 counted as 60): 558.2 J/(mol K)
Rotational constants (GHz): 1.100, 0.150, 0.145

35
C[C@@]1(O)[C@@H](C(=O)N[C@H]2CCSCN2)C[C@]1(N)Cl C10H18ClN3O2S
C 1.2805 0.9508 -1.9536
C 1.7386 -0.4662 -1.6882
O 2.9411 -0.3808 -0.9829
C 0.6096 -1.3775 -1.1033
C -0.4632 -0.6721 -0.3200
O -1.5380 -0.3522 -0.8025
N -0.1157 -0.3767 0.9634
C -0.9106 0.5522 1.7477
C -2.2196 -0.0770 2.2099
C -3.0674 0.9374 2.9662
S -2.2285 1.5834 4.4354
C -0.6830 2.0652 3.6003
N -0.0593 1.0057 2.8381
C 0.2775 -1.8247 -2.5339
C 1.6635 -1.3529 -2.9874
N 1.7929 -0.8396 -4.3082
Cl 2.8559 -2.6983 -2.8113
H 0.3000 0.9780 -2.4257
H 1.2178 1.4874 -1.0075
H 2.0057 1.4570 -2.5879
H 3.3747 -1.2395 -1.0431
H 1.0616 -2.1773 -0.5175
H 0.8690 -0.3917 1.1850
H -1.1468 1.4286 1.1338
H -1.9927 -0.9323 2.8500
H -2.7642 -0.4307 1.3349
H -3.3363 1.7704 2.3140
H -3.9901 0.4850 3.3228
H -0.8829 2.9017 2.9310
H -0.0092 2.4019 4.3841
H 0.1079 0.2218 3.4623
H -0.5078 -1.1971 -2.9541
H 0.0463 -2.8707 -2.7029
H 1.0734 -0.1535 -4.4909
H 2.6991 -0.4157 -4.4579

C[C@@]1(O)C[C@@H]2[C@H]3NCS[C@H]3[C@]2(F)CC[C@]1(C=O)[C@@H](N)C(=O)O, C14H21FN2O4S

Vibrational wavenumbers, cm⁻¹: 45, 59, 68, 81, 96, 112, 128, 149, 158, 194, 194, 201, 212, 242, 247, 255, 279, 305, 320, 338, 350, 353, 363, 390, 408, 439, 462, 466, 493, 514, 528, 543, 576, 602, 633, 643, 651, 677, 687, 709, 766, 786, 791, 809, 835, 847, 873, 894, 903, 919, 933, 945, 959, 964, 983, 1018, 1035, 1045, 1061, 1072, 1099, 1104, 1115, 1126, 1133, 1153, 1157, 1165, 1170, 1185, 1196, 1198, 1226, 1238, 1258, 1262, 1278, 1285, 1296, 1309, 1314, 1327, 1342, 1361, 1376, 1390, 1397, 1407, 1418, 1428, 1436, 1451, 1481, 1488, 1497, 1499, 1506, 1509, 1514, 1670, 1763, 1808, 2973, 3029, 3042, 3049, 3051, 3079, 3079, 3081, 3083, 3090, 3095, 3099, 3118, 3126, 3149, 3150, 3492, 3510, 3581, 3588, 3764
Zero-point energy: 9.681 eV
Entropy at 298.15 K (vibrations below 60 cm^-1 counted as 60): 610.8 J/(mol K)
Rotational constants (GHz): 0.543, 0.169, 0.160

43
C[C@@]1(O)C[C@@H]2[C@H]3NCS[C@H]3[C@]2(F)CC[C@]1(C=O)[C@@H](N)C(=O)O C14H21FN2O4S
C 0.9637 -2.7854 -0.3392
C 0.9234 -1.2586 -0.4068
O 2.1462 -0.7986 -0.9737
C -0.1767 -0.8574 -1.4327
C -1.2730 0.1212 -1.0407
C -2.0007 0.7372 -2.2556
N -3.4090 1.0068 -2.0164
C -3.7198 2.2786 -2.6136
S -2.3260 3.4466 -2.2215
C -1.2045 2.0603 -2.0411
C -0.7859 1.5352 -0.6388
F -1.6033 2.0415 0.3709
C 0.6513 1.7075 -0.2480
C 1.0699 0.9196 0.9900
C 0.7579 -0.5909 1.0119
C -0.6526 -0.8405 1.5581
O -1.1164 -1.9433 1.7215
C 1.7284 -1.2690 2.0373
N 3.1004 -1.3526 1.5426
C 1.7165 -0.5098 3.3581
O 2.6721 0.0530 3.8252
O 0.5131 -0.5192 3.9521
H 1.8228 -3.1388 0.2278
H 0.0554 -3.1906 0.1003
H 1.0708 -3.1572 -1.3573
H 2.8244 -1.0103 -0.3097
H -0.6740 -1.7637 -1.7814
H 0.3689 -0.4587 -2.2902
H -1.9699 -0.3181 -0.3279
H -1.8617 0.2460 -3.2179
H -3.5583 1.0833 -1.0168
H -4.6481 2.6852 -2.2233
H -3.7843 2.1825 -3.6948
H -0.3345 2.1658 -2.6864
H 0.8317 2.7709 -0.0754
H 1.2710 1.3997 -1.0886
H 0.6056 1.3691 1.8729
H 2.1463 1.0544 1.1052
H -1.2323 0.0592 1.8186
H 1.3350 -2.2659 2.2354
H 3.6582 -0.6499 2.0161
H 3.5024 -2.2458 1.7917
H 0.5963 0.0004 4.7622

C[C@@]1(O)C[C@@H]2[C@H]3NCS[C@H]3[C@]2(F)CC[C@]1(C=O)[C@H](N)C(=O)O, C14H21FN2O4S

Vibrational wavenumbers, cm⁻¹: 26, 49, 81, 103, 114, 124, 140, 161, 175, 194, 202, 213, 241, 249, 258, 268, 275, 297, 310, 324, 332, 339, 352, 360, 412, 432, 457, 476, 490, 499, 546, 564, 578, 605, 616, 634, 651, 679, 688, 725, 759, 794, 822, 833, 859, 877, 886, 895, 900, 904, 940, 945, 967, 973, 1011, 1019, 1028, 1045, 1054, 1073, 1090, 1109, 1114, 1127, 1142, 1150, 1155, 1167, 1178, 1187, 1197, 1224, 1227, 1256, 1260, 1265, 1279, 1284, 1301, 1313, 1326, 1339, 1350, 1364, 1391, 1405, 1413, 1417, 1419, 1423, 1428, 1442, 1487, 1497, 1501, 1503, 1507, 1511, 1518, 1676, 1753, 1817, 2971, 3042, 3047, 3052, 3053, 3080, 3080, 3081, 3084, 3091, 3094, 3113, 3122, 3129, 3140, 3151, 3484, 3492, 3504, 3573, 3703
Zero-point energy: 9.697 eV
Entropy at 298.15 K (vibrations below 60 cm^-1 counted as 60): 601.9 J/(mol K)
Rotational constants (GHz): 0.493, 0.180, 0.171

43
C[C@@]1(O)C[C@@H]2[C@H]3NCS[C@H]3[C@]2(F)CC[C@]1(C=O)[C@H](N)C(=O)O C14H21FN2O4S
C 0.2517 -0.9425 2.4721
C -0.5240 0.0334 1.5871
O -1.2143 0.9576 2.4540
C 0.4695 0.9036 0.8013
C 1.5861 0.1635 0.0911
C 2.5418 1.0772 -0.7070
N 3.9376 0.6795 -0.6211
C 4.5079 0.8193 -1.9358
S 3.2891 0.1213 -3.1499
C 1.9404 0.5364 -2.0417
C 1.2030 -0.5601 -1.2226
F 1.8533 -1.7889 -1.2695
C -0.2512 -0.7840 -1.5409
C -0.9951 -1.5315 -0.4361
C -1.5899 -0.6986 0.7085
C -2.3287 -1.6902 1.6187
O -2.8478 -1.3605 2.6612
C -2.7662 0.2300 0.2484
N -3.6518 -0.5498 -0.6029
C -2.4096 1.5830 -0.3826
O -2.4623 1.7783 -1.5691
O -2.1097 2.5651 0.4709
H -0.3909 -1.3625 3.2424
H 0.6812 -1.7625 1.8985
H 1.0615 -0.4076 2.9656
H -1.8531 0.4313 2.9562
H -0.0423 1.5508 0.0912
H 0.9185 1.5686 1.5432
H 2.1250 -0.4918 0.7746
H 2.4387 2.1501 -0.5489
H 3.9779 -0.3013 -0.3670
H 5.4478 0.2826 -2.0233
H 4.6597 1.8704 -2.1693
H 1.2291 1.2108 -2.5151
H -0.2827 -1.3689 -2.4624
H -0.7275 0.1699 -1.7649
H -1.8242 -2.0883 -0.8730
H -0.3278 -2.2858 -0.0113
H -2.3655 -2.7392 1.2844
H -3.3195 0.4682 1.1566
H -4.5706 -0.1265 -0.6019
H -3.3270 -0.4835 -1.5615
H -1.9381 2.1731 1.3514

C[C@@]1(O)CC[C@@](CO)(C(F)F)CC[C@H]1C(=O)O, C11H18F2O4

Vibrational wavenumbers, cm⁻¹: 57, 66, 70, 83, 120, 148, 174, 185, 216, 222, 248, 258, 278, 291, 299, 344, 358, 385, 394, 414, 434, 456, 464, 488, 503, 527, 546, 579, 597, 622, 657, 694, 777, 802, 837, 869, 896, 916, 950, 966, 974, 1002, 1031, 1052, 1074, 1082, 1106, 1117, 1132, 1136, 1146, 1162, 1173, 1192, 1218, 1228, 1264, 1273, 1300, 1302, 1326, 1341, 1364, 1371, 1377, 1390, 1399, 1409, 1415, 1418, 1425, 1433, 1449, 1487, 1489, 1496, 1499, 1506, 1513, 1515, 1823, 3027, 3038, 3039, 3045, 3048, 3055, 3061, 3090, 3096, 3099, 3100, 3103, 3112, 3117, 3127, 3763, 3802, 3855
Zero-point energy: 8.008 eV
Entropy at 298.15 K (vibrations below 60 cm^-1 counted as 60): 540.7 J/(mol K)
Rotational constants (GHz): 0.836, 0.281, 0.258

35
C[C@@]1(O)CC[C@@](CO)(C(F)F)CC[C@H]1C(=O)O C11H18F2O4
C -1.4209 0.2427 -2.6050
C -1.2016 0.6757 -1.1596
O -2.1584 1.6672 -0.7966
C -1.4946 -0.5072 -0.2378
C -1.0025 -0.3649 1.2027
C 0.4089 -0.9000 1.5002
C 0.6018 -0.7892 3.0242
O 1.9360 -0.9133 3.4716
C 0.4877 -2.3627 1.0878
F -0.5583 -3.0722 1.5890
F 1.6187 -2.9494 1.5955
C 1.5218 -0.1268 0.7824
C 1.3085 0.1788 -0.7006
C 0.2310 1.2374 -0.9366
C 0.6029 2.1455 -2.0838
O 1.4668 1.9643 -2.8972
O -0.1948 3.2469 -2.1244
H -1.4176 1.1007 -3.2772
H -0.6451 -0.4501 -2.9326
H -2.3889 -0.2482 -2.6903
H -1.9346 2.4786 -1.2624
H -2.5806 -0.6023 -0.2392
H -1.1145 -1.4195 -0.6975
H -1.6961 -0.8870 1.8626
H -1.0431 0.6872 1.4928
H -0.0517 -1.5110 3.5225
H 0.2831 0.2084 3.3249
H 2.2257 -1.8081 3.2859
H 0.5128 -2.5253 0.0119
H 2.4562 -0.6738 0.9050
H 1.6658 0.8181 1.3123
H 2.2479 0.5495 -1.1077
H 1.0828 -0.7241 -1.2724
H 0.1603 1.8780 -0.0541
H 0.0844 3.7562 -2.8963

C[C@@]1(O)CC[C@](CO)(C(F)F)CC[C@@H]1C(=O)O, C11H18F2O4

Vibrational wavenumbers, cm⁻¹: 43, 50, 73, 92, 113, 139, 176, 188, 202, 219, 224, 243, 261, 263, 282, 310, 337, 355, 364, 385, 409, 458, 460, 518, 537, 567, 574, 587, 619, 640, 676, 727, 774, 802, 840, 879, 912, 934, 953, 956, 989, 997, 1035, 1064, 1075, 1096, 1101, 1125, 1131, 1138, 1162, 1165, 1184, 1187, 1203, 1241, 1267, 1283, 1296, 1304, 1318, 1341, 1349, 1377, 1383, 1388, 1397, 1409, 1417, 1422, 1437, 1440, 1451, 1479, 1493, 1499, 1502, 1511, 1515, 1523, 1788, 3013, 3021, 3034, 3038, 3053, 3055, 3064, 3065, 3085, 3087, 3113, 3116, 3120, 3129, 3130, 3738, 3758, 3867
Zero-point energy: 8.004 eV
Entropy at 298.15 K (vibrations below 60 cm^-1 counted as 60): 545.4 J/(mol K)
Rotational constants (GHz): 0.808, 0.293, 0.262

35
C[C@@]1(O)CC[C@](CO)(C(F)F)CC[C@@H]1C(=O)O C11H18F2O4
C -1.5191 2.4035 -1.3285
C -1.2104 1.0301 -0.7359
O -2.2896 0.1410 -0.9765
C -0.0072 0.4392 -1.4738
C 0.2782 -1.0347 -1.1891
C 1.2403 -1.3095 -0.0275
C 2.6788 -1.0092 -0.4395
O 3.0426 -1.8670 -1.5124
C 1.1548 -2.7970 0.2848
F 2.0918 -3.1541 1.2094
F -0.0543 -3.1013 0.8361
C 0.9447 -0.4919 1.2401
C -0.5163 -0.1179 1.4934
C -0.9447 1.1741 0.7755
C -2.1628 1.7029 1.4914
O -3.3155 1.4625 1.2149
O -1.8369 2.4701 2.5463
H -0.6711 3.0795 -1.2088
H -1.7338 2.2969 -2.3901
H -2.3904 2.8514 -0.8513
H -3.0286 0.4443 -0.4346
H 0.8684 1.0643 -1.2793
H -0.2282 0.5436 -2.5369
H -0.6721 -1.5352 -1.0096
H 0.7107 -1.4896 -2.0804
H 2.7462 0.0396 -0.7437
H 3.3371 -1.1618 0.4188
H 3.9816 -1.7713 -1.6736
H 1.2962 -3.4238 -0.5919
H 1.5339 0.4297 1.2033
H 1.3235 -1.0508 2.0962
H -0.6357 0.0415 2.5663
H -1.1888 -0.9276 1.2155
H -0.1547 1.9154 0.9166
H -2.6683 2.7132 2.9748